**Bond lengths and angles of N[C@@H](CCl)CC(F)(F)F, calculated (gas phase, atoms numbered as in the SMILES, hydrogens last)**

| bond | length (Å) |
| --- | --- |
| N1-C2 | 1.456 |
| C2-C3 | 1.516 |
| C3-Cl4 | 1.785 |
| C2-C5 | 1.527 |
| C5-C6 | 1.504 |
| C6-F7 | 1.337 |
| C6-F8 | 1.339 |
| C6-F9 | 1.342 |

| angle | value (degrees) |
| --- | --- |
| N1-C2-C3 | 108.8 |
| N1-C2-C5 | 110.0 |
| C3-C2-C5 | 107.7 |
| C2-C3-Cl4 | 111.1 |
| C2-C5-C6 | 113.9 |
| C5-C6-F7 | 111.0 |
| C5-C6-F8 | 111.8 |
| C5-C6-F9 | 112.8 |
| F7-C6-F8 | 107.2 |
| F7-C6-F9 | 107.0 |
| F8-C6-F9 | 106.8 |